Computed acidities (gas phase, 298.15 K, machine-learned potential, ±0.02 eV)

COC(=O)C(O)C(=O)OC

ion formed: atom | deprotonation enthalpy (eV)
COC(=O)[C-](O)C(=O)OC: C | 15.111
COC(=O)C([O-])C(=O)OC: O | 15.669

O=P(O)(O)Oc1cccc(O)c1

O=P([O-])(O)Oc1cccc(O)c1: O | 13.884
O=P(O)(O)Oc1cccc([O-])c1: O | 14.592

C=CC(OC(C)=N)B(O)O

C=CC(OC(C)=N)B([O-])O: O | 15.456

N=C(Cc1ccc(N)cc1)B(O)O

N=C(Cc1ccc(N)cc1)B([O-])O: O | 15.145
N=C(Cc1ccc([NH-])cc1)B(O)O: N | 15.654

O=C1OCCC1[SiH3]

O=C1OCC[C-]1[SiH3]: C | 15.344

CS(=O)(=O)C(NC(=O)c1ccccc1)[N+](=O)[O-]

CS(=O)(=O)C([N-]C(=O)c1ccccc1)[N+](=O)[O-]: N | 14.073
CS(=O)(=O)[C-](NC(=O)c1ccccc1)[N+](=O)[O-]: C | 14.096
[CH2-]S(=O)(=O)C(NC(=O)c1ccccc1)[N+](=O)[O-]: C | 14.870

N#CC(O)C(=O)OCCO

N#C[C-](O)C(=O)OCCO: C | 14.410
N#CC([O-])C(=O)OCCO: O | 14.997
N#CC(O)C(=O)OCC[O-]: O | 15.651